## Reaction thermochemistry (calculated, gas phase, 298.15 K, from a machine-learned potential, ±0.03 eV)

reaction: reaction enthalpy (eV); ΔG (eV)
- C1=CC(c2ccco2)CO1 + hydrogen bromide (Br) -> BrC1COCC1c1ccco1: -0.582; -0.101
- C1=CC(c2ccco2)CO1 + water (O) -> OC1COCC1c1ccco1: -0.328; 0.181
- C1=CC(c2ccncc2)CO1 + chlorine (ClCl) -> Clc1cnccc1C1C=COC1 + hydrogen chloride (Cl): -1.264; -1.235
- C1=CC(c2ccncc2)CO1 + hydrogen chloride (Cl) -> ClC1COCC1c1ccncc1: -0.467; 0.010